Conformers (calculated, isolated molecules, atoms numbered as in the SMILES, hydrogens last, ±0.4 kJ/mol)

CC(C)CNC(=O)NCC(=O)O:

conformer,shape,relative energy (kJ/mol)
1,C1-C2-C4-N5 176°; C2-C4-N5-C6 -78°; C4-N5-C6-O7 -4°; N5-C6-N8-C9 -179°; C6-N8-C9-C10 -75°; hydrogen bond O12-H···O7 1.74 Å,0.00
2,C1-C2-C4-N5 176°; C2-C4-N5-C6 96°; C4-N5-C6-O7 11°; N5-C6-N8-C9 -169°; C6-N8-C9-C10 158°,1.95
3,C1-C2-C4-N5 -61°; C2-C4-N5-C6 -80°; C4-N5-C6-O7 178°; N5-C6-N8-C9 -178°; C6-N8-C9-C10 -75°; hydrogen bond O12-H···O7 1.73 Å,3.38
4,C1-C2-C4-N5 -63°; C2-C4-N5-C6 -105°; C4-N5-C6-O7 7°; N5-C6-N8-C9 -169°; C6-N8-C9-C10 154°,3.59
5,C1-C2-C4-N5 65°; C2-C4-N5-C6 -104°; C4-N5-C6-O7 -170°; N5-C6-N8-C9 180°; C6-N8-C9-C10 -74°; hydrogen bond O12-H···O7 1.73 Å,4.67

CC(=O)N[C@H](Cl)c1ccncc1:

conformer,shape,relative energy (kJ/mol)
1,C1-C2-N4-C5 171°; C2-N4-C5-Cl6 -86°; N4-C5-C7-C8 -93°,0.00
2,C1-C2-N4-C5 171°; C2-N4-C5-Cl6 -85°; N4-C5-C7-C8 -74°,0.41
3,C1-C2-N4-C5 -15°; C2-N4-C5-Cl6 -73°; N4-C5-C7-C8 -109°,7.20
4,C1-C2-N4-C5 -175°; C2-N4-C5-Cl6 70°; N4-C5-C7-C8 137°,13.63
5,C1-C2-N4-C5 17°; C2-N4-C5-Cl6 66°; N4-C5-C7-C8 -44°,13.67

CO[C@H]1CC[C@]2(C/C=N/c3cnncn3)CC[C@@H]2CO1:

conformer,shape,relative energy (kJ/mol)
1,C1-O2-C3-C4 173°; C5-C6-C7-C8 -55°; C6-C7-C8-N9 -99°; C8-N9-C10-C11 145°,0.00
2,C1-O2-C3-C4 171°; C5-C6-C7-C8 -63°; C6-C7-C8-N9 -6°; C8-N9-C10-C11 -144°,2.26
3,C1-O2-C3-C4 173°; C5-C6-C7-C8 -177°; C6-C7-C8-N9 -113°; C8-N9-C10-C11 -145°,5.03
4,C1-O2-C3-C4 174°; C5-C6-C7-C8 -66°; C6-C7-C8-N9 -3°; C8-N9-C10-C11 -145°,5.97
5,C1-O2-C3-C4 176°; C5-C6-C7-C8 -59°; C6-C7-C8-N9 -104°; C8-N9-C10-C11 -147°,10.43

CO[C@H]1CC[C@]2(C/C=N\c3cnncn3)CC[C@H]2CO1:

conformer,shape,relative energy (kJ/mol)
1,C1-O2-C3-C4 175°; C5-C6-C7-C8 -67°; C6-C7-C8-N9 -123°; C8-N9-C10-C11 -109°,0.00
2,C1-O2-C3-C4 176°; C5-C6-C7-C8 -70°; C6-C7-C8-N9 -125°; C8-N9-C10-C11 -116°,0.05
3,C1-O2-C3-C4 177°; C5-C6-C7-C8 -62°; C6-C7-C8-N9 -110°; C8-N9-C10-C11 119°,1.62
4,C1-O2-C3-C4 -61°; C5-C6-C7-C8 -58°; C6-C7-C8-N9 125°; C8-N9-C10-C11 -119°,6.13

CO[C@H]1CC[C@@]2(C/C=N/c3cnncn3)CC[C@H]2CO1:

conformer,shape,relative energy (kJ/mol)
1,C1-O2-C3-C4 171°; C5-C6-C7-C8 -59°; C6-C7-C8-N9 131°; C8-N9-C10-C11 -144°,0.00
2,C1-O2-C3-C4 171°; C5-C6-C7-C8 57°; C6-C7-C8-N9 -124°; C8-N9-C10-C11 144°,0.10
3,C1-O2-C3-C4 171°; C5-C6-C7-C8 57°; C6-C7-C8-N9 -121°; C8-N9-C10-C11 -143°,1.18
4,C1-O2-C3-C4 174°; C5-C6-C7-C8 -67°; C6-C7-C8-N9 -98°; C8-N9-C10-C11 141°,3.35
5,C1-O2-C3-C4 175°; C5-C6-C7-C8 -68°; C6-C7-C8-N9 121°; C8-N9-C10-C11 -148°,7.39

N#CN1CC[C@H](N)CC1=O:

conformer,shape,relative energy (kJ/mol)
1,C5-C6-N7-H16 65°,0.00
2,C5-C6-N7-H16 -176°,2.44
3,C5-C6-N7-H16 61°,4.85
4,C5-C6-N7-H16 169°,6.24
5,C5-C6-N7-H16 -175°,10.90